Tautomers (computed, isolated molecules, 298.15 K, ±0.016 to 0.04 eV)

{"tautomer_a": "C=CC(C=O)C=C(O)O", "tautomer_b": "C=CC(C=O)CC(=O)O", "delta_h_a_to_b_ev": -1.012, "delta_g_a_to_b_ev": -1.056, "b_at_equilibrium": ">99"}
{"tautomer_a": "C=CC(C=C(O)O)=CO", "tautomer_b": "C=CC(C=O)CC(=O)O", "delta_h_a_to_b_ev": -0.994, "delta_g_a_to_b_ev": -1.027, "b_at_equilibrium": ">99"}
{"tautomer_a": "C=CC(=CO)CC(=O)O", "tautomer_b": "C=CC(C=O)CC(=O)O", "delta_h_a_to_b_ev": -0.070, "delta_g_a_to_b_ev": -0.121, "b_at_equilibrium": ">99"}
{"tautomer_a": "O=C(O)OC(=O)C=C(O)O", "tautomer_b": "O=C(O)CC(=O)OC(=O)O", "delta_h_a_to_b_ev": -0.374, "delta_g_a_to_b_ev": -0.402, "b_at_equilibrium": ">99"}
{"tautomer_a": "O=C(O)C=C(O)OC(=O)O", "tautomer_b": "O=C(O)CC(=O)OC(=O)O", "delta_h_a_to_b_ev": -0.325, "delta_g_a_to_b_ev": -0.360, "b_at_equilibrium": ">99"}
{"tautomer_a": "CCC(Cl)=C(O)OC", "tautomer_b": "CCC(Cl)C(=O)OC", "delta_h_a_to_b_ev": -1.179, "delta_g_a_to_b_ev": -1.146, "b_at_equilibrium": ">99"}
{"tautomer_a": "C#CC(C=C)OC(O)=CC1CO1", "tautomer_b": "C#CC(C=C)OC(=O)CC1CO1", "delta_h_a_to_b_ev": -0.905, "delta_g_a_to_b_ev": -0.928, "b_at_equilibrium": ">99"}
{"tautomer_a": "O=C(N=C1ONC(=S)C1=[N+]([O-])O)N=c1nc[nH]c2c1CCNCC2", "tautomer_b": "O=C(Nc1ncnc2c1CCNCC2)Nc1onc(S)c1[N+](=O)[O-]", "delta_h_a_to_b_ev": -1.772, "delta_g_a_to_b_ev": -1.776, "b_at_equilibrium": ">99"}
{"tautomer_a": "O=C(N=C1ONC(=S)C1=[N+]([O-])O)N=c1[nH]cnc2c1CCNCC2", "tautomer_b": "O=C(Nc1ncnc2c1CCNCC2)Nc1onc(S)c1[N+](=O)[O-]", "delta_h_a_to_b_ev": -1.167, "delta_g_a_to_b_ev": -1.200, "b_at_equilibrium": ">99"}
{"tautomer_a": "O=C(N=C1ON=C(S)C1[N+](=O)[O-])N=c1[nH]cnc2c1CCNCC2", "tautomer_b": "O=C(Nc1ncnc2c1CCNCC2)Nc1onc(S)c1[N+](=O)[O-]", "delta_h_a_to_b_ev": -1.142, "delta_g_a_to_b_ev": -1.115, "b_at_equilibrium": ">99"}
{"tautomer_a": "O=[N+]([O-])c1c(S)[nH]oc1=NC(O)=Nc1ncnc2c1CCNCC2", "tautomer_b": "O=C(Nc1ncnc2c1CCNCC2)Nc1onc(S)c1[N+](=O)[O-]", "delta_h_a_to_b_ev": -1.432, "delta_g_a_to_b_ev": -1.433, "b_at_equilibrium": ">99"}
{"tautomer_a": "C#CCOC(O)=NCBr", "tautomer_b": "C#CCOC(=O)NCBr", "delta_h_a_to_b_ev": -0.808, "delta_g_a_to_b_ev": -0.821, "b_at_equilibrium": ">99"}
{"tautomer_a": "C=C(O)NCC=Cc1cccc(CO)c1", "tautomer_b": "CC(=O)NCC=Cc1cccc(CO)c1", "delta_h_a_to_b_ev": -1.210, "delta_g_a_to_b_ev": -1.146, "b_at_equilibrium": ">99"}
{"tautomer_a": "CC(O)=NCC=Cc1cccc(CO)c1", "tautomer_b": "CC(=O)NCC=Cc1cccc(CO)c1", "delta_h_a_to_b_ev": -0.691, "delta_g_a_to_b_ev": -0.606, "b_at_equilibrium": ">99"}
{"tautomer_a": "O=C1CC(c2ccccc2)=NC(CO)=N1", "tautomer_b": "OCc1nc(O)cc(-c2ccccc2)n1", "delta_h_a_to_b_ev": -0.862, "delta_g_a_to_b_ev": -0.841, "b_at_equilibrium": ">99"}
{"tautomer_a": "O=c1cc(-c2ccccc2)[nH]c(CO)n1", "tautomer_b": "OCc1nc(O)cc(-c2ccccc2)n1", "delta_h_a_to_b_ev": -0.368, "delta_g_a_to_b_ev": -0.329, "b_at_equilibrium": ">99"}
{"tautomer_a": "O=c1cc(-c2ccccc2)nc(CO)[nH]1", "tautomer_b": "OCc1nc(O)cc(-c2ccccc2)n1", "delta_h_a_to_b_ev": -0.021, "delta_g_a_to_b_ev": 0.001, "b_at_equilibrium": 49}